Electron affinities of radicals (computed, isolated molecules, 298.15 K, ±0.02 eV)

| radical | anion | electron affinity (eV) |
| --- | --- | --- |
| [NH]Nc1c[nH]nn1 | [NH-]Nc1c[nH]nn1 | 0.550 |
| N[N]c1c[nH]nn1 | N[N-]c1c[nH]nn1 | 0.826 |
| C[N]c1nnc(OC)o1 | C[N-]c1nnc(OC)o1 | 2.077 |
| CCc1ccc([S])nn1 | CCc1ccc([S-])nn1 | 2.801 |
| [C]#CCOC(=S)CC#CC | [C-]#CCOC(=S)CC#CC | 3.450 |